Calculated heats of reaction (isolated molecules, 298.15 K, ±0.8 kcal/mol):

reaction,type,ΔH (kcal/mol)
CC(=O)Oc1cc2ccc(N)cc2o1 + O[N+](=O)[O-] = CC(=O)Oc1cc2ccc(N)c([N+](=O)[O-])c2o1 + O,nitration of the aromatic ring with nitric acid,-27.6
CC(=O)Oc1cc2ccc(N)cc2o1 + O = CC(=O)O + Nc1ccc2cc(O)oc2c1,hydrolysis of the C(=O)-O bond,-2.9
CC(=O)Oc1cc2ccc(N)cc2o1 + ClCl = Nc1ccc2cc(OC(=O)CCl)oc2c1 + Cl,chlorination of a saturated carbon,-22.3
CC(=O)Oc1cc2ccc(N)cc2o1 + ClCl = CC(=O)Oc1cc2cc(Cl)c(N)cc2o1 + Cl,chlorination of the aromatic ring,-29.9
CC(=O)Oc1cc2ccc(N)cc2o1 + O[N+](=O)[O-] = CC(=O)Oc1oc2cc(N)ccc2c1[N+](=O)[O-] + O,nitration of the aromatic ring with nitric acid,-27.9
CC(=O)Oc1cc2ccc(N)cc2o1 + ClCl = CC(=O)Oc1oc2cc(N)ccc2c1Cl + Cl,chlorination of the aromatic ring,-25.7
CC(=O)Oc1cc2ccc(N)cc2o1 + C = CC + Nc1ccc2cc(OC=O)oc2c1,exchange of groups with methane,10.4